Calculated enthalpies of isomers (gas phase, 298.15 K, ±0.014 eV):

C6H10O4

{"isomer": "C=CCCOC(=O)OCO", "relative_enthalpy_ev": 0.737}
{"isomer": "O=C(/C=C\\O)OCCCO", "relative_enthalpy_ev": 0.476}
{"isomer": "CCC(=O)OC(=O)CCO", "relative_enthalpy_ev": 0.000}

C14H29N2O5PSi

{"isomer": "COCOC(=O)O/N=C\\OC[C@@H]1N[C@@H]([Si](C)(C)C)C[C@@H]1P(C)C", "relative_enthalpy_ev": 0.204}
{"isomer": "COCOC(=O)O/N=C\\OC[C@@H]1N[C@@H]([Si](C)(C)C)C[C@H]1P(C)C", "relative_enthalpy_ev": 0.157}
{"isomer": "COCOC(=O)O/N=C/OC[C@@H]1N[C@H]([Si](C)(C)C)C[C@@H]1P(C)C", "relative_enthalpy_ev": 0.126}
{"isomer": "COCOC(=O)O/N=C/OC[C@@H]1N[C@@H]([Si](C)(C)C)C[C@H]1P(C)C", "relative_enthalpy_ev": 0.000}

C11H16N2O3S

{"isomer": "C1CC[C@@H](C[C@H]2OCOc3snnc32)COC1", "relative_enthalpy_ev": 0.016}
{"isomer": "C1CC[C@@H](C[C@@H]2OCOc3snnc32)COC1", "relative_enthalpy_ev": 0.000}